# Isomers of C8H12O3, calculated (gas phase, 298.15 K, ±0.2 kcal/mol)

isomer: ΔH relative to the lowest isomer listed (kcal/mol)
O=C(O)/C=C(\CCO)C1CC1: 0.0
O=C(O)/C=C(/CCO)C1CC1: 1.2